Computed bond lengths and angles of N#C[C@H]1C[C@H](C(=O)O)CC[C@@H]1O (isolated molecules, atoms numbered as in the SMILES, hydrogens last):

| bond | length (Å) |
| --- | --- |
| N1#C2 | 1.157 |
| C2-C3 | 1.464 |
| C3-C4 | 1.532 |
| C4-C5 | 1.530 |
| C5-C6 | 1.515 |
| C6=O7 | 1.202 |
| C6-O8 | 1.350 |
| C5-C9 | 1.526 |
| C9-C10 | 1.526 |
| C10-C11 | 1.515 |
| C11-O12 | 1.411 |
| C11-C3 | 1.537 |

| angle | value (degrees) |
| --- | --- |
| N1-C2-C3 | 176.8 |
| C2-C3-C4 | 111.1 |
| C2-C3-C11 | 109.3 |
| C4-C3-C11 | 110.9 |
| C3-C4-C5 | 110.5 |
| C4-C5-C6 | 112.5 |
| C4-C5-C9 | 111.0 |
| C6-C5-C9 | 111.0 |
| C5-C6-O7 | 125.6 |
| C5-C6-O8 | 112.1 |
| O7-C6-O8 | 122.3 |
| C5-C9-C10 | 111.8 |
| C9-C10-C11 | 111.7 |
| C10-C11-O12 | 107.6 |